# Computed effects of one substituent (isolated molecules, 298.15 K, ±1.9 kJ/mol)

## Bond dissociation enthalpy

substituent: molecule, product, bond dissociation enthalpy (kJ/mol)
- 2-furyl: CC(=O)OC(CO)c1ccco1, CC(=O)O[CH]c1ccco1 + [CH2]O, 313
- methyl: CC(=O)OC(C)CO, C[CH]OC(C)=O + [CH2]O, 363
- H: CC(=O)OCCO, [CH2]OC(C)=O + [CH2]O, 365
- hydroxymethyl: CC(=O)OC(CO)CO, CC(=O)O[CH]CO + [CH2]O, 366
- bromo: CC(=O)OC(Br)CO, CC(=O)O[CH]Br + [CH2]O, 373
- trifluoromethoxy: CC(=O)OC(CO)OC(F)(F)F, CC(=O)O[CH]OC(F)(F)F + [CH2]O, 381

## Proton affinity

substituent: molecule, product, proton affinity (kJ/mol)
- trifluoromethoxy: O=C(COC(F)(F)F)C(O)S, OC(S)C(=[OH+])COC(F)(F)F, 786
- chloromethyl: O=C(CCCl)C(O)S, OC(S)C(=[OH+])CCCl, 817
- H: CC(=O)C(O)S, CC(=[OH+])C(O)S, 820
- methyl: CCC(=O)C(O)S, CCC(=[OH+])C(O)S, 825
- phenyl: O=C(Cc1ccccc1)C(O)S, OC(S)C(=[OH+])Cc1ccccc1, 840
- silyl: O=C(C[SiH3])C(O)S, OC(S)C(=[OH+])C[SiH3], 843

- carboxy: O=C(O)c1cnc(CO)cn1, O=C(O)c1c[nH+]c(CO)cn1, 886
- acetyl: CC(=O)c1cnc(CO)cn1, CC(=O)c1c[nH+]c(CO)cn1, 902
- methoxycarbonyl: COC(=O)c1cnc(CO)cn1, COC(=O)c1c[nH+]c(CO)cn1, 905
- hydroxy: OCc1cnc(O)cn1, OCc1cnc(O)c[nH+]1, 913
- methoxy: COc1cnc(CO)cn1, COc1c[nH+]c(CO)cn1, 926
- isopropyl: CC(C)c1cnc(CO)cn1, CC(C)c1c[nH+]c(CO)cn1, 927
- cyclopropyl: OCc1cnc(C2CC2)cn1, OCc1cnc(C2CC2)c[nH+]1, 931
- tert-butyl: CC(C)(C)c1cnc(CO)cn1, CC(C)(C)c1c[nH+]c(CO)cn1, 932
- benzyl: OCc1cnc(Cc2ccccc2)cn1, OCc1cnc(Cc2ccccc2)c[nH+]1, 935
- acetamido: CC(=O)Nc1cnc(CO)cn1, CC(=O)Nc1c[nH+]c(CO)cn1, 935
- aminomethyl: NCc1cnc(CO)cn1, NCc1c[nH+]c(CO)cn1, 935
- dimethylamino: CN(C)c1cnc(CO)cn1, CN(C)c1c[nH+]c(CO)cn1, 956